**Calculated heats of reaction (isolated molecules, 298.15 K, machine-learned potential, ±4 kJ/mol)**

{"reaction": "FC1CCC(CCl)CC1 + ClCl ⇌ FC1CCC(C(Cl)Cl)CC1 + Cl", "type": "chlorination of a saturated carbon", "heat_of_reaction_kj_per_mol": -112.7}
{"reaction": "FC1CCC(CCl)CC1 + ClCl ⇌ FC1CCC(Cl)(CCl)CC1 + Cl", "type": "chlorination of a saturated carbon", "heat_of_reaction_kj_per_mol": -134.2}
{"reaction": "FC1CCC(CCl)CC1 + C ⇌ CC1CCC(F)CC1 + CCl", "type": "exchange of groups with methane", "heat_of_reaction_kj_per_mol": 19.4}
{"reaction": "FC1CCC(CCl)CC1 ⇌ C=C1CCC(F)CC1 + Cl", "type": "loss of hydrogen chloride", "heat_of_reaction_kj_per_mol": 57.0}
{"reaction": "FC1CCC(CCl)CC1 + O ⇌ OCC1CCC(F)CC1 + Cl", "type": "exchange of chlorine for hydroxyl", "heat_of_reaction_kj_per_mol": 28.1}
{"reaction": "FC1CCC(Cc2ccccc2)CC1 + O[N+](=O)[O-] ⇌ O=[N+]([O-])c1ccc(CC2CCC(F)CC2)cc1 + O", "type": "nitration of the aromatic ring with nitric acid", "heat_of_reaction_kj_per_mol": -130.2}
{"reaction": "FC1CCC(Cc2ccccc2)CC1 + O[N+](=O)[O-] ⇌ O=[N+]([O-])c1ccccc1CC1CCC(F)CC1 + O", "type": "nitration of the aromatic ring with nitric acid", "heat_of_reaction_kj_per_mol": -117.8}
{"reaction": "FC1CCC(Cc2ccccc2)CC1 + C ⇌ CC1CCC(F)CC1 + Cc1ccccc1", "type": "exchange of groups with methane", "heat_of_reaction_kj_per_mol": 13.6}
{"reaction": "FC1CCC(Cc2ccccc2)CC1 + ClCl ⇌ FC1CCC(Cc2ccc(Cl)cc2)CC1 + Cl", "type": "chlorination of the aromatic ring", "heat_of_reaction_kj_per_mol": -123.6}
{"reaction": "FC1CCC(Cc2ccccc2)CC1 + ClCl ⇌ FC1CCC(Cc2ccccc2Cl)CC1 + Cl", "type": "chlorination of the aromatic ring", "heat_of_reaction_kj_per_mol": -126.6}
{"reaction": "FC1CCC(Cc2ccccc2)CC1 + ClCl ⇌ FC1CCC(Cc2ccccc2)CC1Cl + Cl", "type": "chlorination of a saturated carbon", "heat_of_reaction_kj_per_mol": -127.7}
{"reaction": "FC1CCC(Cc2ccccc2)CC1 + ClCl ⇌ FC1CCC(Cc2ccccc2)C(Cl)C1 + Cl", "type": "chlorination of a saturated carbon", "heat_of_reaction_kj_per_mol": -132.9}
{"reaction": "FC1CCC(Oc2ccccc2)CC1 + ClCl ⇌ FC1CCC(Oc2ccccc2)CC1Cl + Cl", "type": "chlorination of a saturated carbon", "heat_of_reaction_kj_per_mol": -126.8}
{"reaction": "FC1CCC(Oc2ccccc2)CC1 + O[N+](=O)[O-] ⇌ O=[N+]([O-])c1ccc(OC2CCC(F)CC2)cc1 + O", "type": "nitration of the aromatic ring with nitric acid", "heat_of_reaction_kj_per_mol": -135.4}
{"reaction": "FC1CCC(Oc2ccccc2)CC1 + ClCl ⇌ FC1CCC(Oc2ccc(Cl)cc2)CC1 + Cl", "type": "chlorination of the aromatic ring", "heat_of_reaction_kj_per_mol": -124.2}
{"reaction": "FC1CCC(Oc2ccccc2)CC1 + O[N+](=O)[O-] ⇌ O=[N+]([O-])c1ccccc1OC1CCC(F)CC1 + O", "type": "nitration of the aromatic ring with nitric acid", "heat_of_reaction_kj_per_mol": -106.1}
{"reaction": "FC1CCC(Oc2ccccc2)CC1 + ClCl ⇌ FC1CCC(Oc2cccc(Cl)c2)CC1 + Cl", "type": "chlorination of the aromatic ring", "heat_of_reaction_kj_per_mol": -126.8}
{"reaction": "FC1CCC(Oc2ccccc2)CC1 + ClCl ⇌ FC1(Cl)CCC(Oc2ccccc2)CC1 + Cl", "type": "chlorination of a saturated carbon", "heat_of_reaction_kj_per_mol": -137.6}
{"reaction": "FC1CCC(c2ccccc2)CC1 + ClCl ⇌ FC1CCC(c2ccccc2)C(Cl)C1 + Cl", "type": "chlorination of a saturated carbon", "heat_of_reaction_kj_per_mol": -130.5}
{"reaction": "FC1CCC(c2ccccc2)CC1 + O[N+](=O)[O-] ⇌ O=[N+]([O-])c1ccccc1C1CCC(F)CC1 + O", "type": "nitration of the aromatic ring with nitric acid", "heat_of_reaction_kj_per_mol": -117.4}
{"reaction": "FC1CCC(c2ccccc2)CC1 + ClCl ⇌ FC1CCC(c2cccc(Cl)c2)CC1 + Cl", "type": "chlorination of the aromatic ring", "heat_of_reaction_kj_per_mol": -124.4}
{"reaction": "FC1CCC(c2ccccc2)CC1 + ClCl ⇌ FC1(Cl)CCC(c2ccccc2)CC1 + Cl", "type": "chlorination of a saturated carbon", "heat_of_reaction_kj_per_mol": -140.3}
{"reaction": "FC1CCC(c2ccccc2)CC1 + O[N+](=O)[O-] ⇌ O=[N+]([O-])c1ccc(C2CCC(F)CC2)cc1 + O", "type": "nitration of the aromatic ring with nitric acid", "heat_of_reaction_kj_per_mol": -130.3}
{"reaction": "FC1CCC(c2ccccc2)CC1 + ClCl ⇌ FC1CCC(c2ccc(Cl)cc2)CC1 + Cl", "type": "chlorination of the aromatic ring", "heat_of_reaction_kj_per_mol": -123.6}
{"reaction": "FCC1CCCCC1 + C ⇌ CC1CCCCC1 + CF", "type": "exchange of groups with methane", "heat_of_reaction_kj_per_mol": 23.7}
{"reaction": "FCC1CCCCC1 + ClCl ⇌ FCC1CCC(Cl)CC1 + Cl", "type": "chlorination of a saturated carbon", "heat_of_reaction_kj_per_mol": -135.6}
{"reaction": "FCC1CCCCC1 + ClCl ⇌ FC(Cl)C1CCCCC1 + Cl", "type": "chlorination of a saturated carbon", "heat_of_reaction_kj_per_mol": -133.6}
{"reaction": "Fc1ccc(C2CCC(C(F)(F)F)CC2)cc1 + ClCl ⇌ Fc1ccc(C2(Cl)CCC(C(F)(F)F)CC2)cc1 + Cl", "type": "chlorination of a saturated carbon", "heat_of_reaction_kj_per_mol": -127.2}
{"reaction": "Fc1ccc(C2CCC(C(F)(F)F)CC2)cc1 + C ⇌ CC1CCC(c2ccc(F)cc2)CC1 + FC(F)F", "type": "exchange of groups with methane", "heat_of_reaction_kj_per_mol": 40.2}
{"reaction": "Fc1ccc(C2CCC(C(F)(F)F)CC2)cc1 + O[N+](=O)[O-] ⇌ O=[N+]([O-])c1cc(C2CCC(C(F)(F)F)CC2)ccc1F + O", "type": "nitration of the aromatic ring with nitric acid", "heat_of_reaction_kj_per_mol": -90.6}
{"reaction": "Fc1ccc(C2CCC(C(F)(F)F)CC2)cc1 + ClCl ⇌ Fc1ccc(C2CCC(C(F)(F)F)CC2)cc1Cl + Cl", "type": "chlorination of the aromatic ring", "heat_of_reaction_kj_per_mol": -112.5}
{"reaction": "Fc1ccc(C2CCC(C(F)(F)F)CC2)cc1 + ClCl ⇌ Fc1ccc(C2CCC(C(F)(F)F)CC2Cl)cc1 + Cl", "type": "chlorination of a saturated carbon", "heat_of_reaction_kj_per_mol": -128.2}
{"reaction": "Fc1ccc(C2CCC(C(F)(F)F)CC2)cc1 + O[N+](=O)[O-] ⇌ O=[N+]([O-])c1cc(F)ccc1C1CCC(C(F)(F)F)CC1 + O", "type": "nitration of the aromatic ring with nitric acid", "heat_of_reaction_kj_per_mol": -109.2}
{"reaction": "Fc1ccc(C2CCC(C(F)(F)F)CC2)cc1 + ClCl ⇌ Fc1ccc(C2CCC(C(F)(F)F)CC2)c(Cl)c1 + Cl", "type": "chlorination of the aromatic ring", "heat_of_reaction_kj_per_mol": -118.2}